**Calculated bonds broken and formed (gas phase, 298.15 K, bond dissociation enthalpies in kJ/mol, from a machine-learned potential, ±2 kJ/mol)**

COC1CNCCO1 + Cl (hydrogen chloride) -> ClC1CNCCO1 + CO (methanol): ΔH 11.4 kJ/mol
  broken: C-O in COC1CNCCO1 379.0, Cl-H in Cl (hydrogen chloride) 431.1
  formed: C-Cl in ClC1CNCCO1 360.6, O-H in CO (methanol) 438.1

CON1CCOC(Br)C1 + C (methane) -> CC (ethane) + ON1CCOC(Br)C1: ΔH -14.5 kJ/mol
  broken: C-O in CON1CCOC(Br)C1 233.0, C-H in C (methane) 438.0
  formed: C-C in CC (ethane) 376.5, O-H in ON1CCOC(Br)C1 309.0